**Conformers of COc1ccc(/C=C/N(C)CNC(C)=O)cc1 (calculated, gas phase, atoms numbered as in the SMILES, hydrogens last, from a machine-learned potential, ±0.004 eV)**

{"conformer": "1", "shape": "C1-O2-C3-C4 0°; C5-C6-C7-C8 160°; C7-C8-N9-C10 6°; C8-N9-C11-N12 -73°; N9-C11-N12-C13 -96°", "energy_above_the_lowest_ev": 0.000}
{"conformer": "2", "shape": "C1-O2-C3-C4 1°; C5-C6-C7-C8 -18°; C7-C8-N9-C10 6°; C8-N9-C11-N12 -74°; N9-C11-N12-C13 -97°", "energy_above_the_lowest_ev": 0.006}
{"conformer": "3", "shape": "C1-O2-C3-C4 -1°; C5-C6-C7-C8 -165°; C7-C8-N9-C10 -151°; C8-N9-C11-N12 -70°; N9-C11-N12-C13 -98°", "energy_above_the_lowest_ev": 0.041}
{"conformer": "4", "shape": "C1-O2-C3-C4 -1°; C5-C6-C7-C8 -14°; C7-C8-N9-C10 -152°; C8-N9-C11-N12 -69°; N9-C11-N12-C13 -97°", "energy_above_the_lowest_ev": 0.056}
{"conformer": "5", "shape": "C1-O2-C3-C4 -179°; C5-C6-C7-C8 162°; C7-C8-N9-C10 -153°; C8-N9-C11-N12 -69°; N9-C11-N12-C13 -97°", "energy_above_the_lowest_ev": 0.056}